Heats of reaction (calculated, gas phase, 298.15 K, from a machine-learned potential, ±0.04 eV):

reaction: reaction enthalpy (eV), ΔG (eV)
- COc1ccc(CC(CO)OC)cc1 = C=C(Cc1ccc(OC)cc1)OC + O: 0.181, -0.294
- COc1ccc(CC(CO)OC)cc1 + C = CO + COc1ccc(CC(C)OC)cc1: 0.300, 0.193
- COc1ccc(CC(CO)OC)cc1 + C = CCc1ccc(OC)cc1 + COCCO: 0.274, 0.151
- COc1ccc(CC(CO)OC)cc1 = COc1ccc(CC(C=O)OC)cc1 + [H][H]: 0.877, 0.477
- COc1ccc(CC(CO)OC)cc1 + ClCl = COc1ccc(C(Cl)C(CO)OC)cc1 + Cl: -1.260, -1.218
- COc1ccc(CC(CO)OC)cc1 + ClCl = COc1ccc(CC(CO)OC)c(Cl)c1 + Cl: -1.318, -1.284
- COc1ccc(CC(CO)OC)cc1 + ClCl = COc1ccc(CC(CO)OC)cc1Cl + Cl: -1.181, -1.154
- COc1ccc(CC(CO)OC)cc1 + ClCl = COc1ccc(CC(Cl)(CO)OC)cc1 + Cl: -1.514, -1.444